Vibrations of C#C/C=N/CCF, C5H6FN, calculated (isolated molecules, harmonic):

Harmonic vibrations (cm^-1): 56, 117, 140, 185, 318, 401, 422, 512, 583, 660, 666, 886, 920, 971, 1015, 1092, 1103, 1149, 1257, 1292, 1373, 1398, 1427, 1488, 1510, 1677, 2169, 3002, 3052, 3068, 3086, 3132, 3462
Zero-point energy: 62.3 kcal/mol
Entropy at 298.15 K (vibrations below 60 cm^-1 counted as 60): 360.1 J/(mol K)
Rotational constants (GHz): 7.192, 1.211, 1.100